Calculated forces (±0.014 nN), one bond to hydrogen stretched or pressed. Atoms in the order of the SMILES, hydrogens last

molecule	bond	relaxed length (pm)	length (pm)	force on H, away from its neighbour (nN)	energy above the relaxed shape (zJ)
N#Cc1ccc(CC(=O)OCS)cc1	C7–H17	108.7	100.0	6.013	24
C/N=C(/CCC(=O)O)c1cccs1	C5–H20	108.7	141.2	-7.398	163
OCCCOCOCBr	C8–H19	108.0	129.7	-6.593	87
C=CCSCOc1ccccc1	C12–H24	107.8	118.5	-4.539	27